## Heats of reaction (computed, isolated molecules, 298.15 K, from a machine-learned potential, ±0.7 kcal/mol)

| reaction | heat of reaction (kcal/mol) | Gibbs energy of reaction (kcal/mol) | log10 K |
| --- | --- | --- | --- |
| C=CCC(Br)CC(=O)OCSC → C=CCC=CC(=O)OCSC + hydrogen bromide, Br | 16.1 | 5.0 | -3.7 |
| C=CCCCC(=O)OCSC → C=CCC=CC(=O)OCSC + hydrogen, [H][H] | 27.7 | 19.0 | -13.9 |
| C=CCC=CC(=O)OCS(C)=O + water, O → C=CCC=CC(=O)OCSC + hydrogen peroxide, OO | 49.4 | 47.5 | -34.8 |
| C=CCC=CC(=O)OCSCCl + hydrogen chloride, Cl → C=CCC=CC(=O)OCSC + chlorine, ClCl | 27.5 | 26.1 | -19.1 |
| C=CCC=CC(=O)OC(Cl)SC + hydrogen chloride, Cl → C=CCC=CC(=O)OCSC + chlorine, ClCl | 27.8 | 27.2 | -20.0 |
| C=CCC=CC + CSCOC=O → C=CCC=CC(=O)OCSC + methane, C | -11.0 | -8.2 | 6.0 |
| ethylene, C=C + CCC=CC(=O)OCSC → C=CCC=CC(=O)OCSC + methane, C | -4.4 | -3.7 | 2.7 |
| C=CCC(Br)C(Br)C(=O)OCSC → C=CCC=CC(=O)OCSC + bromine, BrBr | 22.1 | 10.2 | -7.5 |
| C=CCCOC(=O)CCO → C=CCCOC(=O)C=C + water, O | 9.9 | -1.8 | 1.3 |
| C=CCCOC(=O)C(C)Br → C=CCCOC(=O)C=C + hydrogen bromide, Br | 15.8 | 4.7 | -3.5 |
| C=CC(=O)OCCCCO → C=CCCOC(=O)C=C + water, O | 10.3 | -2.4 | 1.8 |
| C=CCCOC(=O)CC → C=CCCOC(=O)C=C + hydrogen, [H][H] | 30.7 | 22.1 | -16.2 |
| C=CCCOC(=O)CCCl → C=CCCOC(=O)C=C + hydrogen chloride, Cl | 14.3 | 3.3 | -2.4 |
| C=CCC(Cl)OC(=O)C=C + hydrogen chloride, Cl → C=CCCOC(=O)C=C + chlorine, ClCl | 30.4 | 29.8 | -21.8 |
| C=CC(=O)OCC(Cl)C=C + hydrogen chloride, Cl → C=CCCOC(=O)C=C + chlorine, ClCl | 29.5 | 28.6 | -20.9 |
| C=CC(=O)OCCCC → C=CCCOC(=O)C=C + hydrogen, [H][H] | 30.5 | 21.9 | -16.1 |
| C=CCCOC(=O)CCCc1ccccc1 → C=CCCOC(=O)C=CCc1ccccc1 + hydrogen, [H][H] | 28.6 | 18.9 | -13.9 |
| C=CCCO + O=C(O)C=CCc1ccccc1 → C=CCCOC(=O)C=CCc1ccccc1 + water, O | -3.3 | -1.4 | 1.0 |
| CC(O)CCOC(=O)C=CCc1ccccc1 → C=CCCOC(=O)C=CCc1ccccc1 + water, O | 13.1 | 1.3 | -1.0 |
| C=CCCOC(=O)C=CCc1ccc(Cl)cc1 + hydrogen chloride, Cl → C=CCCOC(=O)C=CCc1ccccc1 + chlorine, ClCl | 29.4 | 28.7 | -21.0 |
| C=CCC(Cl)OC(=O)C=CCc1ccccc1 + hydrogen chloride, Cl → C=CCCOC(=O)C=CCc1ccccc1 + chlorine, ClCl | 29.8 | 29.0 | -21.2 |
| C=CCCOC(=O)C1CC=CCC1Cc1ccccc1 → C=CCCOC(=O)C=CCc1ccccc1 + 1,3-butadiene, C=CC=C | 39.4 | 23.9 | -17.5 |
| CCCCOC(=O)C=CCc1ccccc1 → C=CCCOC(=O)C=CCc1ccccc1 + hydrogen, [H][H] | 30.6 | 22.1 | -16.2 |
| C=CCCOC=O + CC=CCc1ccccc1 → C=CCCOC(=O)C=CCc1ccccc1 + methane, C | -10.7 | -7.4 | 5.4 |
| C=CCCOC(=O)CCP(C)C → C=CCCOC(=O)C=CP(C)C + hydrogen, [H][H] | 27.9 | 18.9 | -13.8 |
| ethylene, C=C + CCCOC(=O)C=CP(C)C → C=CCCOC(=O)C=CP(C)C + methane, C | -5.4 | -3.9 | 2.9 |
| CP(C)C=CC(=O)OCCC1CC=CCC1 → C=CCCOC(=O)C=CP(C)C + 1,3-butadiene, C=CC=C | 39.0 | 23.7 | -17.3 |
| C=CCCOC(=O)CC(Cl)P(C)C → C=CCCOC(=O)C=CP(C)C + hydrogen chloride, Cl | 13.1 | 2.3 | -1.7 |
| CP(C)C=CC(=O)OCCC(Br)CBr → C=CCCOC(=O)C=CP(C)C + bromine, BrBr | 28.4 | 16.2 | -11.9 |
| C=CCC(Cl)OC(=O)C=CP(C)C + hydrogen chloride, Cl → C=CCCOC(=O)C=CP(C)C + chlorine, ClCl | 29.3 | 29.1 | -21.3 |
| 1-butene, C=CCC + COC(=O)C=CP(C)C → C=CCCOC(=O)C=CP(C)C + methane, C | -6.0 | -3.0 | 2.2 |
| C=CCCOC(=O)C(Br)C(Br)P(C)C → C=CCCOC(=O)C=CP(C)C + bromine, BrBr | 22.7 | 10.5 | -7.7 |
| propene, C=CC + C=CCOC=O → C=CCOC(=O)C=C + methane, C | -9.3 | -7.3 | 5.4 |
| C=CCOC(=O)C(Br)CBr → C=CCOC(=O)C=C + bromine, BrBr | 25.0 | 13.8 | -10.1 |
| C=CCOC(=O)CCO → C=CCOC(=O)C=C + water, O | 10.5 | -0.7 | 0.5 |
| C=CC(=O)OCCC → C=CCOC(=O)C=C + hydrogen, [H][H] | 31.8 | 23.1 | -17.0 |
| C=CC(=O)OCC1CC=CCC1 → C=CCOC(=O)C=C + 1,3-butadiene, C=CC=C | 41.1 | 26.1 | -19.1 |
| C=CC(=O)OC(Cl)C=C + hydrogen chloride, Cl → C=CCOC(=O)C=C + chlorine, ClCl | 29.7 | 29.1 | -21.3 |
| C=CCOC(=O)C(C)Br → C=CCOC(=O)C=C + hydrogen bromide, Br | 15.4 | 4.8 | -3.5 |
| acrylic acid, C=CC(=O)O + allyl alcohol, C=CCO → C=CCOC(=O)C=C + water, O | -3.9 | -2.7 | 2.0 |
| C=CCOC(=O)C(O)CC1CC1 → C=CCOC(=O)C=CC1CC1 + water, O | 8.6 | -3.6 | 2.7 |
| C=CCOC(=O)C=C + methylcyclopropane, CC1CC1 → C=CCOC(=O)C=CC1CC1 + methane, C | -7.4 | -5.6 | 4.1 |
| C=CCOC(=O)CC(Br)C1CC1 → C=CCOC(=O)C=CC1CC1 + hydrogen bromide, Br | 15.2 | 4.0 | -2.9 |
| CCCOC(=O)C=CC1CC1 → C=CCOC(=O)C=CC1CC1 + hydrogen, [H][H] | 30.4 | 21.5 | -15.7 |
| allyl alcohol, C=CCO + O=C(O)C=CC1CC1 → C=CCOC(=O)C=CC1CC1 + water, O | -4.5 | -3.4 | 2.5 |
| C=CCOC(=O)C=CC1CC1Cl + hydrogen chloride, Cl → C=CCOC(=O)C=CC1CC1 + chlorine, ClCl | 27.2 | 26.7 | -19.5 |
| C=CCOC(=O)CC(O)C1CC1 → C=CCOC(=O)C=CC1CC1 + water, O | 10.0 | -1.9 | 1.4 |
| C=CC(Cl)OC(=O)C=CC1CC1 + hydrogen chloride, Cl → C=CCOC(=O)C=CC1CC1 + chlorine, ClCl | 28.9 | 27.9 | -20.5 |
| C=CC(Cl)OC(=O)C=Cc1ccc(OC)cc1 + hydrogen chloride, Cl → C=CCOC(=O)C=Cc1ccc(OC)cc1 + chlorine, ClCl | 29.9 | 28.8 | -21.1 |
| COc1ccc(C=CC(=O)OCC(C)O)cc1 → C=CCOC(=O)C=Cc1ccc(OC)cc1 + water, O | 14.6 | 2.3 | -1.7 |
| C=CCOC(=O)C(O)Cc1ccc(OC)cc1 → C=CCOC(=O)C=Cc1ccc(OC)cc1 + water, O | 6.9 | -5.0 | 3.7 |
| allyl alcohol, C=CCO + COc1ccc(C=CC(=O)O)cc1 → C=CCOC(=O)C=Cc1ccc(OC)cc1 + water, O | -3.8 | -2.2 | 1.6 |
| C=CCOC(=O)C=Cc1ccc(OC)c([N+](=O)[O-])c1 + water, O → C=CCOC(=O)C=Cc1ccc(OC)cc1 + nitric acid, O[N+](=O)[O-] | 23.8 | 22.1 | -16.2 |
| C=CCOC(=O)C(Br)C(Br)c1ccc(OC)cc1 → C=CCOC(=O)C=Cc1ccc(OC)cc1 + bromine, BrBr | 20.8 | 8.3 | -6.1 |
| COc1ccc(C=CC(=O)OCC(C)Br)cc1 → C=CCOC(=O)C=Cc1ccc(OC)cc1 + hydrogen bromide, Br | 19.3 | 7.7 | -5.7 |
| C=CCOC(=O)C=Cc1ccc(OC)c(Cl)c1 + hydrogen chloride, Cl → C=CCOC(=O)C=Cc1ccc(OC)cc1 + chlorine, ClCl | 27.1 | 26.4 | -19.4 |
| CC#CCOC(=O)C(Cl)CCC(C)=O → CC#CCOC(=O)C=CCC(C)=O + hydrogen chloride, Cl | 13.1 | 0.4 | -0.3 |
| CC#CCOC(=O)C(Br)C(Br)CC(C)=O → CC#CCOC(=O)C=CCC(C)=O + bromine, BrBr | 24.5 | 11.8 | -8.6 |
| CC#CCOC(=O)CC(O)CC(C)=O → CC#CCOC(=O)C=CCC(C)=O + water, O | 13.2 | 1.2 | -0.9 |
| CC#CC(Cl)OC(=O)C=CCC(C)=O + hydrogen chloride, Cl → CC#CCOC(=O)C=CCC(C)=O + chlorine, ClCl | 27.3 | 26.6 | -19.5 |
| CC#CCOC(=O)C=CCC(C)=NO + water, O → CC#CCOC(=O)C=CCC(C)=O + hydroxylamine, NO | 11.2 | 8.6 | -6.3 |
| CC=CCOC(=O)C=CCC(C)=O → CC#CCOC(=O)C=CCC(C)=O + hydrogen, [H][H] | 41.0 | 31.2 | -22.9 |
| CC#CCOC(=O)C=CC(Cl)C(C)=O + hydrogen chloride, Cl → CC#CCOC(=O)C=CCC(C)=O + chlorine, ClCl | 27.0 | 25.3 | -18.5 |
| CC#CCO + CC(=O)CC=CC(=O)O → CC#CCOC(=O)C=CCC(C)=O + water, O | -3.0 | -1.3 | 0.9 |